# Calculated enthalpies of isomers (gas phase, 298.15 K, machine-learned potential, ±1.5 kJ/mol)

## C11H22N4O2

{"isomer": "N[C@@]12CCC[C@@]3(NO)NCC[C@@]31CCN[C@H]2O", "relative_enthalpy_kj_per_mol": 138.9}
{"isomer": "N[C@@]12CCC[C@@]3(NO)NCC[C@@]31CCN[C@@H]2O", "relative_enthalpy_kj_per_mol": 148.4}
{"isomer": "N[C@@]12CCC[C@@]3(NO)NCC[C@]31CCN[C@H]2O", "relative_enthalpy_kj_per_mol": 8.1}
{"isomer": "N[C@@]12CCC[C@@]3(NO)NCC[C@]31CCN[C@@H]2O", "relative_enthalpy_kj_per_mol": 0.0}

## C6H10O3S

{"isomer": "C=C[C@@H](CC(=O)O)[S@@](C)=O", "relative_enthalpy_kj_per_mol": 95.3}
{"isomer": "C[S@@](=O)CC(=C=O)CCO", "relative_enthalpy_kj_per_mol": 192.4}
{"isomer": "C=C[C@@H](C(=O)OC)[S@](C)=O", "relative_enthalpy_kj_per_mol": 147.4}
{"isomer": "CC(=O)O[C@@H](CS)[C@H]1CO1", "relative_enthalpy_kj_per_mol": 115.9}
{"isomer": "C=C[C@@H](OC(C)=O)[S@](C)=O", "relative_enthalpy_kj_per_mol": 138.1}
{"isomer": "C=COCC(=C)S(C)(=O)=O", "relative_enthalpy_kj_per_mol": 217.4}
{"isomer": "C=C[C@@H](OC(=O)CO)SC", "relative_enthalpy_kj_per_mol": 92.6}
{"isomer": "C=C(/C=C/S(C)(=O)=O)OC", "relative_enthalpy_kj_per_mol": 195.6}
{"isomer": "COCCC#CS(C)(=O)=O", "relative_enthalpy_kj_per_mol": 311.5}
{"isomer": "C=C(/C=C/S(C)(=O)=O)CO", "relative_enthalpy_kj_per_mol": 178.7}
{"isomer": "C=C(/C=C/CO)S(C)(=O)=O", "relative_enthalpy_kj_per_mol": 185.8}
{"isomer": "CC(=O)O[C@@H](CS)C(C)=O", "relative_enthalpy_kj_per_mol": 0.0}